## Computed electron affinities of radicals (isolated molecules, 298.15 K, ±0.5 kcal/mol)

| radical | anion | electron affinity (kcal/mol) |
| --- | --- | --- |
| N#CC([O])(CN)CCO | N#CC([O-])(CN)CCO | 82.7 |
| N#CC(O)(CN)CC[O] | N#CC(O)(CN)CC[O-] | 73.3 |
| N#CC([O])(CO)C1CO1 | N#CC([O-])(CO)C1CO1 | 82.0 |
| N#CC([O])(CS)CCO | N#CC([O-])(CS)CCO | 84.0 |
| N#CC(O)(C[S])CCO | N#CC(O)(C[S-])CCO | 72.2 |
| N#CC([O])(S)CC(=O)O | N#CC([O-])(S)CC(=O)O | 83.0 |
| N#CC(O)([S])CC(=O)O | N#CC(O)([S-])CC(=O)O | 83.1 |
| N#CC(O)(S)[CH]C(=O)O | N#CC(O)(S)[CH-]C(=O)O | 74.2 |
| N#CC(O)(S)CC([O])=O | N#CC(O)(S)CC(=O)[O-] | 108.6 |
| N#C[C](O)CC(F)(F)F | N#C[C-](O)CC(F)(F)F | 37.8 |
| N#CC([O])CC(F)(F)F | N#CC([O-])CC(F)(F)F | 76.7 |
| N#C[C](O)CC1CCC1 | N#C[C-](O)CC1CCC1 | 25.2 |
| N#CC([O])CC1CCC1 | N#CC([O-])CC1CCC1 | 66.3 |